**Enthalpies of isomers, computed (isolated molecules, 298.15 K, machine-learned potential, ±0.9 kJ/mol)**

**C12H16O**

isomer	relative enthalpy (kJ/mol)
C#CC/C=C/CO[C@H](C=C)CC=C	0
C#CC/C=C\CO[C@H](C=C)CC=C	6

**C6H8O3**

isomer	relative enthalpy (kJ/mol)
C[C@H]1C[C@@H](C=O)OC1=O	0
C[C@H]1C[C@H](C=O)OC1=O	0

**C15H24N2O**

isomer	relative enthalpy (kJ/mol)
C[C@H](OCc1ncc[nH]1)[C@H]1CC[C@@H]2CC[C@@H]2CC1	0
C[C@H](OCc1ncc[nH]1)C1CC[C@@H]2CC[C@H]2CC1	2
C[C@H](OCc1ncc[nH]1)C1CC[C@H]2CC[C@@H]2CC1	3
C[C@H](OCc1ncc[nH]1)[C@@H]1CC[C@@H]2CC[C@@H]2CC1	6

**C9H15N**

isomer	relative enthalpy (kJ/mol)
CC(C)[C@@H]1C=C[C@@H](N)C=C1	0
CC(C)[C@@H]1C=C[C@H](N)C=C1	0